## Bond dissociation enthalpy by substituent, computed (isolated molecules, 298.15 K, ±2 kJ/mol)

| substituent | molecule | product | bond dissociation enthalpy (kJ/mol) |
| --- | --- | --- | --- |
| dimethylamino | CC(=O)Nc1cccc(N(C)C)c1 | CC(=O)Nc1cc[c]c(N(C)C)c1 + [H] | 468.6 |
| phenyl | CC(=O)Nc1cccc(-c2ccccc2)c1 | CC(=O)Nc1cc[c]c(-c2ccccc2)c1 + [H] | 473.4 |
| aminomethyl | CC(=O)Nc1cccc(CN)c1 | CC(=O)Nc1cc[c]c(CN)c1 + [H] | 473.8 |
| hydroxymethyl | CC(=O)Nc1cccc(CO)c1 | CC(=O)Nc1cc[c]c(CO)c1 + [H] | 474.6 |
| acetamido | CC(=O)Nc1cccc(NC(C)=O)c1 | CC(=O)Nc1[c]ccc(NC(C)=O)c1 + [H] | 475.7 |
| methoxy | COc1cccc(NC(C)=O)c1 | COc1[c]ccc(NC(C)=O)c1 + [H] | 477.6 |
| carboxy | CC(=O)Nc1cccc(C(=O)O)c1 | CC(=O)Nc1cc[c]c(C(=O)O)c1 + [H] | 479.6 |
| bromo | CC(=O)Nc1cccc(Br)c1 | CC(=O)Nc1cc[c]c(Br)c1 + [H] | 480.3 |
| methylsulfonyl | CC(=O)Nc1cccc(S(C)(=O)=O)c1 | CC(=O)Nc1cc[c]c(S(C)(=O)=O)c1 + [H] | 481.3 |
| chloro | CC(=O)Nc1cccc(Cl)c1 | CC(=O)Nc1cc[c]c(Cl)c1 + [H] | 482.0 |
| fluoro | CC(=O)Nc1cccc(F)c1 | CC(=O)Nc1cc[c]c(F)c1 + [H] | 485.2 |
| nitro | CC(=O)Nc1cccc([N+](=O)[O-])c1 | CC(=O)Nc1cc[c]c([N+](=O)[O-])c1 + [H] | 486.5 |

| substituent | molecule | product | bond dissociation enthalpy (kJ/mol) |
| --- | --- | --- | --- |
| 4-(trifluoromethyl)phenyl | O[SiH2]OCc1ccc(C(F)(F)F)cc1 | [O][SiH2]O + [CH2]c1ccc(C(F)(F)F)cc1 | 348.5 |
| mercapto | O[SiH2]OCS | [O][SiH2]O + [CH2]S | 380.7 |
| H | CO[SiH2]O | [CH3] + [O][SiH2]O | 393.4 |
| carbamoyl | NC(=O)CO[SiH2]O | [CH2]C(N)=O + [O][SiH2]O | 395.7 |
| methoxymethyl | COCCO[SiH2]O | [CH2]COC + [O][SiH2]O | 417.3 |
| aminomethyl | NCCO[SiH2]O | [CH2]CN + [O][SiH2]O | 422.2 |